Geometry, computed (isolated molecules, Å, at the energy minimum):

24
C5H14N4O
C 2.562 -0.517 0.994
C -1.764 -0.182 -1.574
H 0.685 -0.093 -1.290
H 1.147 -0.205 3.201
H 3.026 -0.947 1.880
H 2.073 1.675 -0.352
C 0.691 0.203 2.300
H -1.916 0.485 -2.431
H 0.082 1.063 2.567
C -1.005 0.663 -0.541
H -1.286 -1.614 -2.942
O -1.608 1.377 0.246
H 1.988 -1.313 0.496
H 0.030 -0.562 1.871
N -3.003 -0.608 -0.954
H -3.734 -0.727 -1.641
N 1.742 0.614 1.383
C 1.228 1.335 0.244
H -3.295 0.108 -0.298
H 0.663 2.193 0.598
N -0.945 -1.287 -2.049
N 0.337 0.583 -0.629
H 3.353 -0.185 0.321
H -1.051 -2.057 -1.399
SMILES: CN(C)CNC(=O)C(N)N

27
C13H13F
C 1.777 -1.081 0.396
F 2.352 -4.555 -0.385
H -2.049 0.716 -1.165
H 1.970 3.935 -0.287
C -2.355 1.101 0.978
C -0.114 0.468 -0.175
H -1.760 1.437 1.814
H 2.254 -0.279 0.941
C 0.629 1.596 -0.183
C 0.894 4.030 -0.231
H -3.238 1.690 0.777
H -0.968 3.072 -0.124
C 0.106 2.948 -0.173
C -2.407 -0.374 0.712
C 1.760 -3.350 -0.331
C 0.527 -3.180 -0.932
C 0.536 -0.859 -0.211
H -1.048 -1.791 -1.322
H 1.709 1.509 -0.234
C -0.081 -1.934 -0.860
H 0.060 -4.011 -1.440
H 3.351 -2.501 0.815
H 0.482 5.029 -0.227
H -3.325 -0.793 0.331
C -1.608 0.521 -0.195
C 2.398 -2.322 0.339
H -1.851 -1.021 1.373
SMILES: C=C/C=C(/c1ccc(F)cc1)C1CC1

27
C13H13F
C -0.015 -2.081 -2.899
C -1.227 -1.386 -0.969
H -1.363 -1.141 1.863
H 0.317 4.406 -1.324
H 0.383 0.978 3.291
H 1.919 -1.230 -3.203
F 0.065 -2.833 -4.010
C 1.044 -1.257 -2.571
C -0.088 0.009 3.231
C 0.205 3.794 -0.441
H -0.722 -0.239 4.068
C -1.154 -2.163 -2.118
C -0.488 -0.503 1.882
C -0.184 -0.529 -0.607
H -1.960 -2.819 -2.411
C -0.270 0.280 0.635
H -2.115 -1.437 -0.354
H 0.017 1.997 -1.502
H 1.676 -0.845 2.197
C -0.141 1.621 0.639
H 1.774 0.161 -1.141
H 0.612 -2.098 2.990
C 0.038 2.468 -0.527
H 0.230 4.293 0.519
C 0.702 -1.100 2.590
C 0.951 -0.483 -1.419
H -0.208 2.137 1.590
SMILES: C=C/C=C(\c1ccc(F)cc1)C1CC1

27
C8H13ClN4O
N -2.080 1.793 -0.527
H 0.886 -0.265 -1.492
H 0.146 1.016 1.763
H -3.580 1.158 -1.749
N -2.793 0.896 -1.184
H 1.729 -1.826 -1.483
H 2.399 -0.427 -0.606
H -0.515 2.619 1.363
C -1.370 -2.559 0.506
C -0.103 1.693 0.951
C 1.524 -2.112 1.240
C -0.619 -1.488 0.189
Cl -0.784 -4.131 0.910
C 1.481 -0.942 -0.885
C -1.138 1.063 0.075
O 1.114 1.957 0.280
H 1.822 -3.080 0.828
N 0.753 -1.302 0.320
H 1.987 3.169 -1.073
H 0.289 2.792 -1.439
H 0.949 -2.285 2.146
C -1.349 -0.291 -0.266
H 0.680 3.938 -0.143
H -2.445 -2.489 0.497
N -2.409 -0.364 -1.075
C 1.001 3.020 -0.643
H 2.424 -1.553 1.497
SMILES: COCc1n[nH]nc1/C(=C/Cl)N(C)C